Calculated conformers (gas phase, atoms numbered as in the SMILES, hydrogens last, ±0.004 eV)

CN[C@H]1CC[C@H]1CN[C@H]1C[C@@H]2OC[C@@H]2CN1

conformer: shape | relative energy (eV)
- 1: C1-N2-C3-C4 177°; C5-C6-C7-N8 49°; C6-C7-N8-C9 174°; C7-N8-C9-C10 65° | 0.000
- 2: C1-N2-C3-C4 71°; C5-C6-C7-N8 49°; C6-C7-N8-C9 178°; C7-N8-C9-C10 -78°; hydrogen bond N2-H···N8 2.29 Å | 0.018
- 3: C1-N2-C3-C4 168°; C5-C6-C7-N8 178°; C6-C7-N8-C9 -153°; C7-N8-C9-C10 -57°; hydrogen bond N16-H···N2 2.21 Å | 0.052
- 4: C1-N2-C3-C4 75°; C5-C6-C7-N8 48°; C6-C7-N8-C9 -107°; C7-N8-C9-C10 165° | 0.066
- 5: C1-N2-C3-C4 75°; C5-C6-C7-N8 166°; C6-C7-N8-C9 175°; C7-N8-C9-C10 153° | 0.080

CO[C@]1(O)[C@H](C)[C@H](S)C[C@@H]1C(F)(F)F

- 1: C1-O2-C3-O4 55°; O2-C3-O4-H18 60°; C5-C7-S8-H24 -67°; C9-C10-C11-F12 -65° | 0.000
- 2: C1-O2-C3-O4 53°; O2-C3-O4-H18 60°; C5-C7-S8-H24 -68°; C9-C10-C11-F12 -169° | 0.016
- 3: C1-O2-C3-O4 54°; O2-C3-O4-H18 59°; C5-C7-S8-H24 167°; C9-C10-C11-F12 54° | 0.030
- 4: C1-O2-C3-O4 54°; O2-C3-O4-H18 59°; C5-C7-S8-H24 75°; C9-C10-C11-F12 172° | 0.030
- 5: C1-O2-C3-O4 -36°; O2-C3-O4-H18 -68°; C5-C7-S8-H24 -66°; C9-C10-C11-F12 174° | 0.043

CC(=O)CC1=CCC[C@H]1[N+](=O)[O-]

- 1: C1-C2-C4-C5 174°; C2-C4-C5-C6 122°; C8-C9-N10-O11 18° | 0.000
- 2: C1-C2-C4-C5 -77°; C2-C4-C5-C6 -44°; C8-C9-N10-O11 -155° | 0.078
- 3: C1-C2-C4-C5 -150°; C2-C4-C5-C6 -87°; C8-C9-N10-O11 -165° | 0.080

O=C(Nc1ncno1)Nc1cccc2ncccc12

- 1: O1-C2-N3-C4 180°; C2-N3-C4-N5 0°; O1-C2-N9-C10 1°; C2-N9-C10-C11 -1°; hydrogen bond N9-H···N5 1.93 Å | 0.000
- 2: O1-C2-N3-C4 173°; C2-N3-C4-N5 4°; O1-C2-N9-C10 -11°; C2-N9-C10-C11 -117°; hydrogen bond N9-H···N5 1.96 Å | 0.074
- 3: O1-C2-N3-C4 180°; C2-N3-C4-N5 180°; O1-C2-N9-C10 0°; C2-N9-C10-C11 0° | 0.178
- 4: O1-C2-N3-C4 -176°; C2-N3-C4-N5 179°; O1-C2-N9-C10 9°; C2-N9-C10-C11 116° | 0.230

CC(C)[C@H]1C[C@H]1/C=C/F

- 1: C1-C2-C4-C5 -152°; C5-C6-C7-C8 -147° | 0.000
- 2: C1-C2-C4-C5 -157°; C5-C6-C7-C8 -26° | 0.014
- 3: C1-C2-C4-C5 -8°; C5-C6-C7-C8 -36° | 0.160
- 4: C1-C2-C4-C5 -22°; C5-C6-C7-C8 -33° | 0.165
- 5: C1-C2-C4-C5 114°; C5-C6-C7-C8 152° | 0.190

CC(C)[C@H]1C[C@H]1/C=C\F

- 1: C1-C2-C4-C5 85°; C5-C6-C7-C8 -150° | 0.000
- 2: C1-C2-C4-C5 79°; C5-C6-C7-C8 -32° | 0.068
- 3: C1-C2-C4-C5 6°; C5-C6-C7-C8 -150° | 0.146
- 4: C1-C2-C4-C5 -147°; C5-C6-C7-C8 -162° | 0.151
- 5: C1-C2-C4-C5 -8°; C5-C6-C7-C8 -41° | 0.201